Conformers (calculated, gas phase, atoms numbered as in the SMILES, hydrogens last, ±0.1 kcal/mol)

COC(=O)[C@@H]1CC[C@H](c2ccco2)C1=O:

| conformer | shape | relative energy (kcal/mol) |
| --- | --- | --- |
| 1 | C1-O2-C3-O4 2°; O2-C3-C5-C6 -141°; C7-C8-C9-C10 -107° | 0.00 |
| 2 | C1-O2-C3-O4 2°; O2-C3-C5-C6 -140°; C7-C8-C9-C10 -93° | 0.04 |
| 3 | C1-O2-C3-O4 3°; O2-C3-C5-C6 -163°; C7-C8-C9-C10 127° | 0.18 |
| 4 | C1-O2-C3-O4 -2°; O2-C3-C5-C6 59°; C7-C8-C9-C10 -120° | 0.65 |

CP(C)CCCc1ccc(C(F)(F)F)cc1:

| conformer | shape | relative energy (kcal/mol) |
| --- | --- | --- |
| 1 | C1-P2-C4-C5 -74°; P2-C4-C5-C6 -62°; C4-C5-C6-C7 -59°; C5-C6-C7-C8 102°; C9-C10-C11-F12 152° | 0.00 |
| 2 | C1-P2-C4-C5 175°; P2-C4-C5-C6 179°; C4-C5-C6-C7 63°; C5-C6-C7-C8 74°; C9-C10-C11-F12 87° | 0.32 |
| 3 | C1-P2-C4-C5 -76°; P2-C4-C5-C6 179°; C4-C5-C6-C7 61°; C5-C6-C7-C8 70°; C9-C10-C11-F12 -165° | 0.46 |
| 4 | C1-P2-C4-C5 76°; P2-C4-C5-C6 -180°; C4-C5-C6-C7 -61°; C5-C6-C7-C8 108°; C9-C10-C11-F12 155° | 0.47 |
| 5 | C1-P2-C4-C5 -77°; P2-C4-C5-C6 -67°; C4-C5-C6-C7 -180°; C5-C6-C7-C8 88°; C9-C10-C11-F12 -151° | 0.80 |

CC(=O)CSC(=O)CN(C)C:

| conformer | shape | relative energy (kcal/mol) |
| --- | --- | --- |
| 1 | C1-C2-C4-S5 -152°; C2-C4-S5-C6 64°; C4-S5-C6-O7 1°; S5-C6-C8-N9 25°; C6-C8-N9-C10 77° | 0.00 |
| 2 | C1-C2-C4-S5 149°; C2-C4-S5-C6 -64°; C4-S5-C6-O7 -2°; S5-C6-C8-N9 26°; C6-C8-N9-C10 -156° | 0.48 |
| 3 | C1-C2-C4-S5 -62°; C2-C4-S5-C6 98°; C4-S5-C6-O7 -2°; S5-C6-C8-N9 26°; C6-C8-N9-C10 79° | 0.53 |
| 4 | C1-C2-C4-S5 67°; C2-C4-S5-C6 -99°; C4-S5-C6-O7 3°; S5-C6-C8-N9 -25°; C6-C8-N9-C10 -80° | 0.54 |

O=Cc1nc2ccc(F)cc2[nH]1:

| conformer | shape | relative energy (kcal/mol) |
| --- | --- | --- |
| 1 | O1-C2-C3-N4 180° | 0.00 |
| 2 | O1-C2-C3-N4 0° | 6.94 |

O=C1NC(=O)[C@@H](C(F)(F)F)[C@H]1c1ccc(Cl)cc1:

| conformer | shape | relative energy (kcal/mol) |
| --- | --- | --- |
| 1 | C4-C6-C7-F8 -58°; C6-C11-C12-C13 -85° | 0.00 |
| 2 | C4-C6-C7-F8 174°; C6-C11-C12-C13 74° | 0.24 |

CP(C)[C@@H]1C[C@@H]1Oc1ccccc1:

| conformer | shape | relative energy (kcal/mol) |
| --- | --- | --- |
| 1 | C1-P2-C4-C5 173°; C5-C6-O7-C8 -153°; C6-O7-C8-C9 175° | 0.00 |
| 2 | C1-P2-C4-C5 -108°; C5-C6-O7-C8 80°; C6-O7-C8-C9 1° | 0.58 |
| 3 | C1-P2-C4-C5 -106°; C5-C6-O7-C8 79°; C6-O7-C8-C9 1° | 0.58 |
| 4 | C1-P2-C4-C5 -89°; C5-C6-O7-C8 79°; C6-O7-C8-C9 0° | 1.93 |